Electron affinities of radicals, calculated (gas phase, 298.15 K, machine-learned potential, ±0.4 kcal/mol)

| radical | anion | electron affinity (kcal/mol) |
| --- | --- | --- |
| CC=CC(=O)O[O] | CC=CC(=O)O[O-] | 54.5 |